# Calculated conformers (isolated molecules, atoms numbered as in the SMILES, hydrogens last, machine-learned potential, ±0.4 kJ/mol)

## CC(=O)N[C@H]1CCC[C@H]([C@H](CO)O[C@@H](NO)[C@H]2CCCCCN2)C1

conformer	shape	energy above the lowest (kJ/mol)
1	C1-C2-N4-C5 -178°; C2-N4-C5-C6 162°; C8-C9-C10-C11 71°; C9-C10-C11-O12 -72°; C10-C11-O12-H40 -45°; N4 on C5 axial; C10 on C9 equatorial; hydrogen bond O12-H···O13 2.24 Å; hydrogen bond O16-H···N23 1.98 Å	0.00
2	C1-C2-N4-C5 177°; C2-N4-C5-C6 160°; C8-C9-C10-C11 161°; C9-C10-C11-O12 -65°; C10-C11-O12-H40 -45°; hydrogen bond O12-H···O13 2.24 Å; hydrogen bond N23-H···O13 2.22 Å	7.13
3	C1-C2-N4-C5 -180°; C2-N4-C5-C6 -63°; C8-C9-C10-C11 -65°; C9-C10-C11-O12 -71°; C10-C11-O12-H40 -44°; hydrogen bond O12-H···O13 2.14 Å	11.97
4	C1-C2-N4-C5 -9°; C2-N4-C5-C6 152°; C8-C9-C10-C11 60°; C9-C10-C11-O12 -94°; C10-C11-O12-H40 -5°; N4 on C5 axial; C10 on C9 equatorial; hydrogen bond O12-H···O13 2.00 Å; hydrogen bond N15-H···N23 2.17 Å; hydrogen bond O16-H···O12 2.00 Å	13.20

## CC(=O)N[C@H]1CCC[C@@H]([C@H](CO)O[C@H](NO)[C@H]2CCCCCN2)C1

conformer	shape	energy above the lowest (kJ/mol)
1	C1-C2-N4-C5 179°; C2-N4-C5-C6 160°; C8-C9-C10-C11 -57°; C9-C10-C11-O12 -67°; C10-C11-O12-H40 -47°; N4 on C5 equatorial; C10 on C9 equatorial; hydrogen bond N15-H···N23 2.29 Å	0.00
2	C1-C2-N4-C5 178°; C2-N4-C5-C6 75°; C8-C9-C10-C11 -61°; C9-C10-C11-O12 178°; C10-C11-O12-H40 62°	5.23
3	C1-C2-N4-C5 -12°; C2-N4-C5-C6 156°; C8-C9-C10-C11 -165°; C9-C10-C11-O12 -70°; C10-C11-O12-H40 -75°; N4 on C5 equatorial; C10 on C9 equatorial; hydrogen bond O16-H···N23 1.96 Å	8.18
4	C1-C2-N4-C5 10°; C2-N4-C5-C6 87°; C8-C9-C10-C11 46°; C9-C10-C11-O12 58°; C10-C11-O12-H40 174°; N4 on C5 equatorial; C10 on C9 equatorial	14.25
5	C1-C2-N4-C5 178°; C2-N4-C5-C6 156°; C8-C9-C10-C11 -167°; C9-C10-C11-O12 61°; C10-C11-O12-H40 78°; N4 on C5 equatorial; C10 on C9 equatorial; hydrogen bond N23-H···O16 2.07 Å	16.00

## CC(=O)N[C@H]1CCC[C@](C)(S)[C@H]1CNCN

conformer	shape	energy above the lowest (kJ/mol)
1	C1-C2-N4-C5 178°; C2-N4-C5-C6 81°; C8-C9-S11-H31 -60°; C9-C12-C13-N14 -105°; C12-C13-N14-C15 -59°; N4 on C5 equatorial; C10 on C9 equatorial; S11 on C9 axial; C13 on C12 axial; hydrogen bond N4-H···N16 2.14 Å	0.00
2	C1-C2-N4-C5 179°; C2-N4-C5-C6 77°; C8-C9-S11-H31 163°; C9-C12-C13-N14 -157°; C12-C13-N14-C15 -177°; N4 on C5 equatorial; C10 on C9 equatorial; S11 on C9 axial; C13 on C12 axial; hydrogen bond N4-H···N14 2.02 Å	1.85
3	C1-C2-N4-C5 178°; C2-N4-C5-C6 77°; C8-C9-S11-H31 162°; C9-C12-C13-N14 -156°; C12-C13-N14-C15 180°; N4 on C5 equatorial; C10 on C9 equatorial; S11 on C9 axial; C13 on C12 axial; hydrogen bond N4-H···N14 2.02 Å	2.18
4	C1-C2-N4-C5 -178°; C2-N4-C5-C6 -47°; C8-C9-S11-H31 52°; C9-C12-C13-N14 60°; C12-C13-N14-C15 -175°; N4 on C5 equatorial; C10 on C9 equatorial; S11 on C9 axial; C13 on C12 axial; hydrogen bond N14-H···O3 2.13 Å	10.10
5	C1-C2-N4-C5 -174°; C2-N4-C5-C6 125°; C8-C9-S11-H31 -176°; C9-C12-C13-N14 -63°; C12-C13-N14-C15 173°; N4 on C5 axial; C10 on C9 axial; S11 on C9 equatorial; C13 on C12 equatorial	13.05

## CC(=O)N[C@H]1CCC[C@](C)(S)[C@@H]1CNCN

conformer	shape	energy above the lowest (kJ/mol)
1	C1-C2-N4-C5 174°; C2-N4-C5-C6 76°; C8-C9-S11-H31 162°; C9-C12-C13-N14 147°; C12-C13-N14-C15 171°; N4 on C5 equatorial; C10 on C9 equatorial; S11 on C9 axial; C13 on C12 equatorial; hydrogen bond N4-H···N14 2.08 Å	0.00
2	C1-C2-N4-C5 -177°; C2-N4-C5-C6 77°; C8-C9-S11-H31 162°; C9-C12-C13-N14 166°; C12-C13-N14-C15 -62°; N4 on C5 equatorial; C10 on C9 equatorial; S11 on C9 axial; C13 on C12 equatorial; hydrogen bond N4-H···N16 2.09 Å	9.27
3	C1-C2-N4-C5 -14°; C2-N4-C5-C6 112°; C8-C9-S11-H31 -60°; C9-C12-C13-N14 112°; C12-C13-N14-C15 89°; N4 on C5 equatorial; C10 on C9 equatorial; S11 on C9 axial; C13 on C12 equatorial; hydrogen bond N4-H···N16 1.99 Å	10.08
4	C1-C2-N4-C5 176°; C2-N4-C5-C6 135°; C8-C9-S11-H31 -67°; C9-C12-C13-N14 141°; C12-C13-N14-C15 170°; N4 on C5 equatorial; C10 on C9 equatorial; S11 on C9 axial; C13 on C12 equatorial	10.53
5	C1-C2-N4-C5 174°; C2-N4-C5-C6 77°; C8-C9-S11-H31 47°; C9-C12-C13-N14 155°; C12-C13-N14-C15 178°; hydrogen bond N4-H···N14 2.03 Å	23.04

## CC(=O)N[C@H]1CCC[C@@](C)(S)[C@H]1CNCN

conformer	shape	energy above the lowest (kJ/mol)
1	C1-C2-N4-C5 178°; C2-N4-C5-C6 135°; C8-C9-S11-H31 -59°; C9-C12-C13-N14 -167°; C12-C13-N14-C15 172°; N4 on C5 axial; C10 on C9 equatorial; S11 on C9 axial; C13 on C12 equatorial; hydrogen bond N14-H···O3 2.12 Å	0.00
2	C1-C2-N4-C5 174°; C2-N4-C5-C6 108°; C8-C9-S11-H31 -49°; C9-C12-C13-N14 -166°; C12-C13-N14-C15 -158°; N4 on C5 axial; C10 on C9 equatorial; S11 on C9 axial; C13 on C12 equatorial; hydrogen bond N16-H···O3 2.30 Å	10.10
3	C1-C2-N4-C5 177°; C2-N4-C5-C6 112°; C8-C9-S11-H31 172°; C9-C12-C13-N14 60°; C12-C13-N14-C15 178°; N4 on C5 axial; C10 on C9 equatorial; S11 on C9 axial; C13 on C12 equatorial	14.56
4	C1-C2-N4-C5 -179°; C2-N4-C5-C6 83°; C8-C9-S11-H31 -169°; C9-C12-C13-N14 -59°; C12-C13-N14-C15 -173°; N4 on C5 axial; C10 on C9 equatorial; S11 on C9 axial; C13 on C12 equatorial	21.00
5	C1-C2-N4-C5 -179°; C2-N4-C5-C6 121°; C8-C9-S11-H31 -59°; C9-C12-C13-N14 -88°; C12-C13-N14-C15 179°; N4 on C5 axial; C10 on C9 equatorial; S11 on C9 axial; C13 on C12 equatorial	21.04

## CC(=O)N[C@H]1CCC[C@@H](C)CC1

conformer	shape	energy above the lowest (kJ/mol)
1	C1-C2-N4-C5 -180°; C2-N4-C5-C6 155°	0.00
2	C1-C2-N4-C5 -178°; C2-N4-C5-C6 83°	1.86
3	C1-C2-N4-C5 178°; C2-N4-C5-C6 164°	2.00
4	C1-C2-N4-C5 -178°; C2-N4-C5-C6 82°	2.82
5	C1-C2-N4-C5 178°; C2-N4-C5-C6 156°	3.93